Calculated electron affinities of radicals (isolated molecules, 298.15 K, from a machine-learned potential, ±0.5 kcal/mol)

radical                          anion                             electron affinity (kcal/mol)
CC(C)(C)[CH]C(=O)NC[N+](=O)[O-]  CC(C)(C)[CH-]C(=O)NC[N+](=O)[O-]  48.8
CC(C)(C)CC(=O)[N]C[N+](=O)[O-]   CC(C)(C)CC(=O)[N-]C[N+](=O)[O-]   82.2
CC(C)(C)[CH]C(=O)NCc1ccc(N)cc1   CC(C)(C)[CH-]C(=O)NCc1ccc(N)cc1   38.3
CC(C)(C)CC(=O)[N]Cc1ccc(N)cc1    CC(C)(C)CC(=O)[N-]Cc1ccc(N)cc1    65.4
CC(C)(C)CC(=O)NCc1ccc([NH])cc1   CC(C)(C)CC(=O)NCc1ccc([NH-])cc1   43.7
CC(C)(C)C[N]C(=O)CC#N            CC(C)(C)C[N-]C(=O)CC#N            76.5
CC(C)(C)CNC(=O)[CH]C#N           CC(C)(C)CNC(=O)[CH-]C#N           61.4